Electron affinities of radicals (computed, gas phase, 298.15 K, from a machine-learned potential, ±0.5 kcal/mol)

radical	anion	electron affinity (kcal/mol)
[O]C1C=CCCC1Oc1ccccc1	[O-]C1C=CCCC1Oc1ccccc1	56.5
[O]C1CCC=CC1C(F)(F)F	[O-]C1CCC=CC1C(F)(F)F	55.7
[O]CC1C=CCCC1C1CCC1	[O-]CC1C=CCCC1C1CCC1	47.5
[O]CC1C=CCCC1CF	[O-]CC1C=CCCC1CF	52.0
[O]CC1CC=CCC1	[O-]CC1CC=CCC1	44.9
[O]CC1CCC=CC1F	[O-]CC1CCC=CC1F	48.3
[O]CCC1CC=CCC1	[O-]CCC1CC=CCC1	44.8